Effects of one substituent, computed (isolated molecules, 298.15 K, ±0.6 kcal/mol):

Bond dissociation enthalpy

substituent	molecule	product	bond dissociation enthalpy (kcal/mol)
vinyl	C=CCNC(=O)NC[N+](=O)[O-]	[CH2]C=C + [NH]C(=O)NC[N+](=O)[O-]	79.0
ethynyl	C#CCNC(=O)NC[N+](=O)[O-]	C#C[CH2] + [NH]C(=O)NC[N+](=O)[O-]	79.6
cyano	N#CCNC(=O)NC[N+](=O)[O-]	[CH2]C#N + [NH]C(=O)NC[N+](=O)[O-]	82.1
formyl	O=CCNC(=O)NC[N+](=O)[O-]	[CH2]C=O + [NH]C(=O)NC[N+](=O)[O-]	87.2
acetyl	CC(=O)CNC(=O)NC[N+](=O)[O-]	[CH2]C(C)=O + [NH]C(=O)NC[N+](=O)[O-]	89.4
carboxy	O=C(O)CNC(=O)NC[N+](=O)[O-]	[CH2]C(=O)O + [NH]C(=O)NC[N+](=O)[O-]	89.5
methoxycarbonyl	COC(=O)CNC(=O)NC[N+](=O)[O-]	[CH2]C(=O)OC + [NH]C(=O)NC[N+](=O)[O-]	90.0
dimethylamino	CN(C)CNC(=O)NC[N+](=O)[O-]	[CH2]N(C)C + [NH]C(=O)NC[N+](=O)[O-]	90.7
cyclopropyl	O=C(NCC1CC1)NC[N+](=O)[O-]	[NH]C(=O)NC[N+](=O)[O-] + [CH2]C1CC1	91.1
carbamoyl	NC(=O)CNC(=O)NC[N+](=O)[O-]	[CH2]C(N)=O + [NH]C(=O)NC[N+](=O)[O-]	91.6
acetamido	CC(=O)NCNC(=O)NC[N+](=O)[O-]	[CH2]NC(C)=O + [NH]C(=O)NC[N+](=O)[O-]	92.1
methyl	CCNC(=O)NC[N+](=O)[O-]	[CH2]C + [NH]C(=O)NC[N+](=O)[O-]	93.3
bromo	O=C(NCBr)NC[N+](=O)[O-]	[NH]C(=O)NC[N+](=O)[O-] + [CH2]Br	93.3
ethyl	CCCNC(=O)NC[N+](=O)[O-]	[CH2]CC + [NH]C(=O)NC[N+](=O)[O-]	93.8
trifluoromethyl	O=C(NC[N+](=O)[O-])NCC(F)(F)F	[NH]C(=O)NC[N+](=O)[O-] + [CH2]C(F)(F)F	94.1
tert-butyl	CC(C)(C)CNC(=O)NC[N+](=O)[O-]	[CH2]C(C)(C)C + [NH]C(=O)NC[N+](=O)[O-]	95.4
hydroxymethyl	O=C(NCCO)NC[N+](=O)[O-]	[NH]C(=O)NC[N+](=O)[O-] + [CH2]CO	97.0
aminomethyl	NCCNC(=O)NC[N+](=O)[O-]	[CH2]CN + [NH]C(=O)NC[N+](=O)[O-]	97.9
fluoro	O=C(NCF)NC[N+](=O)[O-]	[NH]C(=O)NC[N+](=O)[O-] + [CH2]F	98.3
acetoxy	CC(=O)OCNC(=O)NC[N+](=O)[O-]	[CH2]OC(C)=O + [NH]C(=O)NC[N+](=O)[O-]	98.6

substituent	molecule	product	bond dissociation enthalpy (kcal/mol)
ethyl	CCN1CCC(C2CC2)CC1=O	CCN1[CH]CC(C2CC2)CC1=O + [H]	90.3
isopropyl	CC(C)N1CCC(C2CC2)CC1=O	CC(C)N1[CH]CC(C2CC2)CC1=O + [H]	90.6
methyl	CN1CCC(C2CC2)CC1=O	CN1[CH]CC(C2CC2)CC1=O + [H]	90.8
phenyl	O=C1CC(C2CC2)CCN1c1ccccc1	O=C1CC(C2CC2)C[CH]N1c1ccccc1 + [H]	90.8
benzyl	O=C1CC(C2CC2)CCN1Cc1ccccc1	O=C1CC(C2CC2)C[CH]N1Cc1ccccc1 + [H]	91.2
dimethylamino	CN(C)N1CCC(C2CC2)CC1=O	CN(C)N1[CH]CC(C2CC2)CC1=O + [H]	91.3
cyclopropyl	O=C1CC(C2CC2)CCN1C1CC1	O=C1CC(C2CC2)C[CH]N1C1CC1 + [H]	91.3
amino	NN1CCC(C2CC2)CC1=O	NN1[CH]CC(C2CC2)CC1=O + [H]	91.4
hydroxymethyl	O=C1CC(C2CC2)CCN1CO	O=C1CC(C2CC2)C[CH]N1CO + [H]	91.5
bromo	O=C1CC(C2CC2)CCN1Br	O=C1CC(C2CC2)C[CH]N1Br + [H]	92.8
vinyl	C=CN1CCC(C2CC2)CC1=O	C=CN1[CH]CC(C2CC2)CC1=O + [H]	92.8
chloro	O=C1CC(C2CC2)CCN1Cl	O=C1CC(C2CC2)C[CH]N1Cl + [H]	93.1
ethynyl	C#CN1CCC(C2CC2)CC1=O	C#CN1[CH]CC(C2CC2)CC1=O + [H]	93.3
acetoxy	CC(=O)ON1CCC(C2CC2)CC1=O	CC(=O)ON1[CH]CC(C2CC2)CC1=O + [H]	93.6
trifluoromethyl	O=C1CC(C2CC2)CCN1C(F)(F)F	O=C1CC(C2CC2)C[CH]N1C(F)(F)F + [H]	93.8
methylsulfonyl	CS(=O)(=O)N1CCC(C2CC2)CC1=O	CS(=O)(=O)N1[CH]CC(C2CC2)CC1=O + [H]	93.9
acetyl	CC(=O)N1CCC(C2CC2)CC1=O	CC(=O)N1[CH]CC(C2CC2)CC1=O + [H]	94.0
carboxy	O=C(O)N1CCC(C2CC2)CC1=O	O=C(O)N1[CH]CC(C2CC2)CC1=O + [H]	94.4
cyano	N#CN1CCC(C2CC2)CC1=O	N#CN1[CH]CC(C2CC2)CC1=O + [H]	94.4
nitro	O=C1CC(C2CC2)CCN1[N+](=O)[O-]	O=C1CC(C2CC2)C[CH]N1[N+](=O)[O-] + [H]	95.4

Proton affinity

substituent	molecule	product	proton affinity (kcal/mol)
nitro	O=[N+]([O-])c1ncc(-c2ccccc2)cn1	O=[N+]([O-])c1ncc(-c2ccccc2)c[nH+]1	207.1
trifluoromethyl	FC(F)(F)c1ncc(-c2ccccc2)cn1	FC(F)(F)c1ncc(-c2ccccc2)c[nH+]1	209.6
chloro	Clc1ncc(-c2ccccc2)cn1	Clc1ncc(-c2ccccc2)c[nH+]1	212.9
bromo	Brc1ncc(-c2ccccc2)cn1	Brc1ncc(-c2ccccc2)c[nH+]1	213.9
methylsulfonyl	CS(=O)(=O)c1ncc(-c2ccccc2)cn1	CS(=O)(=O)c1ncc(-c2ccccc2)c[nH+]1	215.4
carboxy	O=C(O)c1ncc(-c2ccccc2)cn1	O=C(O)c1ncc(-c2ccccc2)c[nH+]1	217.6
formyl	O=Cc1ncc(-c2ccccc2)cn1	O=Cc1ncc(-c2ccccc2)c[nH+]1	218.2
ethynyl	C#Cc1ncc(-c2ccccc2)cn1	C#Cc1ncc(-c2ccccc2)c[nH+]1	218.8
hydroxy	Oc1ncc(-c2ccccc2)cn1	Oc1ncc(-c2ccccc2)c[nH+]1	218.8
acetoxy	CC(=O)Oc1ncc(-c2ccccc2)cn1	CC(=O)Oc1ncc(-c2ccccc2)c[nH+]1	221.9
methylthio	CSc1ncc(-c2ccccc2)cn1	CSc1ncc(-c2ccccc2)c[nH+]1	222.2
ethyl	CCc1ncc(-c2ccccc2)cn1	CCc1ncc(-c2ccccc2)c[nH+]1	223.2
methoxy	COc1ncc(-c2ccccc2)cn1	COc1ncc(-c2ccccc2)c[nH+]1	223.4
hydroxymethyl	OCc1ncc(-c2ccccc2)cn1	OCc1ncc(-c2ccccc2)c[nH+]1	224.3
isopropyl	CC(C)c1ncc(-c2ccccc2)cn1	CC(C)c1ncc(-c2ccccc2)c[nH+]1	224.6
carbamoyl	NC(=O)c1ncc(-c2ccccc2)cn1	NC(=O)c1ncc(-c2ccccc2)c[nH+]1	225.0
cyclopropyl	c1ccc(-c2cnc(C3CC3)nc2)cc1	c1ccc(-c2cnc(C3CC3)[nH+]c2)cc1	225.2
dimethylamino	CN(C)c1ncc(-c2ccccc2)cn1	CN(C)c1ncc(-c2ccccc2)c[nH+]1	228.8
acetamido	CC(=O)Nc1ncc(-c2ccccc2)cn1	CC(=O)Nc1ncc(-c2ccccc2)c[nH+]1	230.2
aminomethyl	NCc1ncc(-c2ccccc2)cn1	NCc1ncc(-c2ccccc2)c[nH+]1	230.4